Vibrations (computed, isolated molecules, harmonic):

c1noc2c1C[C@H](CCC[C@H]1CCCN1)NC2, C13H21N3O

Harmonic vibrations (cm^-1): 5, 30, 40, 61, 95, 98, 161, 193, 215, 235, 262, 278, 287, 314, 380, 405, 460, 480, 494, 574, 598, 627, 630, 651, 724, 742, 749, 780, 817, 840, 871, 884, 894, 898, 905, 930, 944, 951, 957, 983, 998, 1018, 1048, 1062, 1087, 1098, 1107, 1117, 1133, 1148, 1165, 1181, 1191, 1201, 1203, 1215, 1241, 1252, 1258, 1265, 1284, 1288, 1306, 1318, 1326, 1331, 1338, 1357, 1370, 1375, 1387, 1398, 1413, 1415, 1431, 1451, 1478, 1480, 1487, 1489, 1492, 1504, 1510, 1517, 1517, 1527, 1682, 2922, 2952, 3008, 3014, 3018, 3023, 3034, 3043, 3057, 3058, 3071, 3073, 3073, 3090, 3095, 3101, 3103, 3125, 3241, 3486, 3522
Zero-point energy: 885 kJ/mol
Entropy at 298.15 K (vibrations below 60 cm^-1 counted as 60): 525.7 J/(mol K)
Rotational constants (GHz): 1.365, 0.169, 0.159

NC(=O)N(Nc1nnsn1)C(F)(F)F, C3H3F3N6OS

Harmonic vibrations (cm^-1): 24, 43, 59, 62, 78, 204, 228, 243, 334, 346, 360, 400, 438, 479, 532, 534, 548, 586, 622, 630, 665, 716, 745, 770, 787, 834, 860, 899, 1048, 1064, 1118, 1194, 1207, 1217, 1284, 1321, 1350, 1427, 1555, 1576, 1633, 1800, 3533, 3624, 3756
Zero-point energy: 256 kJ/mol
Entropy at 298.15 K (vibrations below 60 cm^-1 counted as 60): 472.7 J/(mol K)
Rotational constants (GHz): 1.130, 0.399, 0.355